## Calculated bond lengths and angles (isolated molecules, atoms numbered as in the SMILES, hydrogens last)

### C#CCC(=O)C=[N+]=[N-]

bond: length (Å)
C1#C2: 1.204
C2-C3: 1.460
C3-C4: 1.529
C4=O5: 1.215
C4-C6: 1.449
C6=N7: 1.311
N7=N8: 1.129

angle: value (degrees)
C1-C2-C3: 178.2
C2-C3-C4: 112.7
C3-C4-O5: 121.0
C3-C4-C6: 118.2
O5-C4-C6: 120.8
C4-C6-N7: 120.6
C6-N7-N8: 179.1

### C=CCCC(=O)C=[N+]=[N-]

bond: length (Å)
C1=C2: 1.332
C2-C3: 1.498
C3-C4: 1.525
C4-C5: 1.517
C5=O6: 1.217
C5-C7: 1.455
C7=N8: 1.309
N8=N9: 1.131

angle: value (degrees)
C1-C2-C3: 123.8
C2-C3-C4: 112.5
C3-C4-C5: 112.8
C4-C5-O6: 122.6
C4-C5-C7: 117.6
O6-C5-C7: 119.8
C5-C7-N8: 119.9
C7-N8-N9: 178.4

### CC(=O)CC(=O)C=[N+]=[N-]

bond: length (Å)
C1-C2: 1.502
C2=O3: 1.210
C2-C4: 1.522
C4-C5: 1.521
C5=O6: 1.219
C5-C7: 1.446
C7=N8: 1.315
N8=N9: 1.125

angle: value (degrees)
C1-C2-O3: 123.2
C1-C2-C4: 116.1
O3-C2-C4: 120.7
C2-C4-C5: 108.2
C4-C5-O6: 122.0
C4-C5-C7: 114.5
O6-C5-C7: 123.4
C5-C7-N8: 116.0
C7-N8-N9: 176.1

### CC(=O)OCC(=O)C=[N+]=[N-]

bond: length (Å)
C1-C2: 1.495
C2=O3: 1.202
C2-O4: 1.356
O4-C5: 1.411
C5-C6: 1.526
C6=O7: 1.212
C6-C8: 1.451
C8=N9: 1.310
N9=N10: 1.131

angle: value (degrees)
C1-C2-O3: 126.3
C1-C2-O4: 110.8
O3-C2-O4: 122.8
C2-O4-C5: 114.0
O4-C5-C6: 110.5
C5-C6-O7: 121.8
C5-C6-C8: 116.9
O7-C6-C8: 121.3
C6-C8-N9: 119.9
C8-N9-N10: 178.7

### CC(C)(C)CC(=O)C=[N+]=[N-]

bond: length (Å)
C1-C2: 1.527
C2-C3: 1.526
C2-C4: 1.527
C2-C5: 1.543
C5-C6: 1.511
C6=O7: 1.221
C6-C8: 1.453
C8=N9: 1.314
N9=N10: 1.126

angle: value (degrees)
C1-C2-C3: 109.7
C1-C2-C4: 109.2
C1-C2-C5: 110.5
C3-C2-C4: 109.2
C3-C2-C5: 110.8
C4-C2-C5: 107.4
C2-C5-C6: 113.9
C5-C6-O7: 122.4
C5-C6-C8: 115.7
O7-C6-C8: 121.9
C6-C8-N9: 116.0
C8-N9-N10: 175.6